Computed bond dissociation enthalpies of CC(C)c1cccc(NCCc2ccccc2)c1 (gas phase, 298.15 K, ±0.7 kcal/mol):

bond,radicals formed,bond dissociation enthalpy (kcal/mol)
C-H,CC(C)c1[c]ccc(NCCc2ccccc2)c1 + hydrogen atom ([H]),113.1
C-H,CC(C)c1cccc(NCCc2cc[c]cc2)c1 + hydrogen atom ([H]),112.8
C-H,CC(C)c1cc[c]c(NCCc2ccccc2)c1 + hydrogen atom ([H]),112.5
C-H,CC(C)c1cccc(NCCc2c[c]ccc2)c1 + hydrogen atom ([H]),112.4
C-H,CC(C)c1cccc(NCCc2[c]cccc2)c1 + hydrogen atom ([H]),112.3
C-H,CC(C)c1[c]c(NCCc2ccccc2)ccc1 + hydrogen atom ([H]),112.3
C-H,CC(C)c1c[c]cc(NCCc2ccccc2)c1 + hydrogen atom ([H]),112.2
C-C,[CH2]CNc1cccc(C(C)C)c1 + phenyl radical ([c]1ccccc1),104.8
C-N,CC(C)c1c[c]ccc1 + [NH]CCc1ccccc1,101.9
C-H,[CH2]C(C)c1cccc(NCCc2ccccc2)c1 + hydrogen atom ([H]),101.5
C-C,isopropyl radical (C[CH]C) + [c]1cccc(NCCc2ccccc2)c1,100.6
C-H,CC(C)c1cccc(N[CH]Cc2ccccc2)c1 + hydrogen atom ([H]),91.6
C-H,CC(C)c1cccc(NC[CH]c2ccccc2)c1 + hydrogen atom ([H]),90.5
N-H,CC(C)c1cccc([N]CCc2ccccc2)c1 + hydrogen atom ([H]),89.5
C-H,C[C](C)c1cccc(NCCc2ccccc2)c1 + hydrogen atom ([H]),87.3
C-C,methyl radical ([CH3]) + C[CH]c1cccc(NCCc2ccccc2)c1,76.9
C-N,CC(C)c1cccc([NH])c1 + [CH2]Cc1ccccc1,75.2
C-C,[CH2]Nc1cccc(C(C)C)c1 + benzyl radical ([CH2]c1ccccc1),70.5